Geometry (calculated, gas phase, Å, at the energy minimum)

37
C15H14N6O2
C -1.8288 3.9439 -1.6657
C 0.1054 -1.8694 -1.2538
C -3.0364 2.8259 1.7480
C -2.4385 3.1362 -0.6991
C -1.0332 5.4012 -0.1057
C 1.2634 -2.1140 -0.4591
C 1.3428 -1.4679 0.7465
H 2.2949 -3.0425 -2.0555
N -0.8999 -1.0842 -0.9398
H -1.5193 5.0265 1.9483
H -0.4619 6.2960 0.0998
H 4.0029 -1.7735 -0.7154
N -0.6418 0.8044 2.6591
O 2.7674 -5.4080 -1.1808
C -1.6936 0.9385 1.7875
N -1.8253 0.3612 0.6172
H 2.5005 -6.2995 -0.9528
N -1.1430 5.0471 -1.3914
C 3.7074 -2.7917 -0.4668
H -1.9219 3.6555 -2.7047
C -1.6167 4.6867 0.9260
C -2.3352 3.5238 0.6380
C 2.2987 -3.0868 -0.9631
C 1.8658 -4.4970 -0.5779
N 0.3428 0.0417 2.3125
H 0.8419 -4.6770 -0.9194
H -3.8787 3.3550 2.1874
C -0.8143 -0.4598 0.2570
H 4.4102 -3.4834 -0.9229
O -3.1438 2.0634 -1.1256
C 0.2811 -0.6182 1.1214
H 3.7784 -2.9157 0.6145
H 1.8821 -4.5879 0.5142
H 2.1825 -1.5718 1.4192
H 0.0324 -2.3638 -2.2173
H -2.9263 1.2961 -0.5611
N -2.7415 1.7091 2.2812

Structure: C[C@@H](CO)c1cnc2nc(/N=C\c3ccncc3O)nnc2c1